Electron affinities of radicals, computed (gas phase, 298.15 K, from a machine-learned potential, ±0.5 kcal/mol):

radical: anion | electron affinity (kcal/mol)
[CH2]C(=O)NC1CC(F)OC1=O: [CH2-]C(=O)NC1CC(F)OC1=O | 48.1
CC(=O)N[C]1CC(F)OC1=O: CC(=O)N[C-]1CC(F)OC1=O | 48.2
CC(=O)[N]C1CC(F)OC1=O: CC(=O)[N-]C1CC(F)OC1=O | 76.0